Effects of one substituent (computed, isolated molecules, 298.15 K, ±0.03 eV):

**Addition of hydrogen cyanide to the carbonyl group with C#N**

substituent	molecule	product	reaction enthalpy (eV)
bromo	COP(=O)(OC)OCC(=O)CBr	COP(=O)(OC)OCC(O)(C#N)CBr	-0.663
phenyl	COP(=O)(OC)OCC(=O)Cc1ccccc1	COP(=O)(OC)OCC(O)(C#N)Cc1ccccc1	-0.657
methylthio	COP(=O)(OC)OCC(=O)CSC	COP(=O)(OC)OCC(O)(C#N)CSC	-0.648
mercapto	COP(=O)(OC)OCC(=O)CS	COP(=O)(OC)OCC(O)(C#N)CS	-0.618
ethynyl	C#CCC(=O)COP(=O)(OC)OC	C#CCC(O)(C#N)COP(=O)(OC)OC	-0.605
H	COP(=O)(OC)OCC(C)=O	COP(=O)(OC)OCC(C)(O)C#N	-0.572
hydroxymethyl	COP(=O)(OC)OCC(=O)CCO	COP(=O)(OC)OCC(O)(C#N)CCO	-0.437

**Proton affinity**

substituent	molecule	product	proton affinity (eV)
chloro	CN(CC1CC1)C(=O)CCl	CN(CC1CC1)C(=[OH+])CCl	9.423
hydroxy	CN(CC1CC1)C(=O)CO	CN(CC1CC1)C(=[OH+])CO	9.529
fluoromethyl	CN(CC1CC1)C(=O)CCF	CN(CC1CC1)C(=[OH+])CCF	9.589
ethyl	CCCC(=O)N(C)CC1CC1	CCCC(=[OH+])N(C)CC1CC1	9.667
isopropyl	CC(C)CC(=O)N(C)CC1CC1	CC(C)CC(=[OH+])N(C)CC1CC1	9.693
vinyl	C=CCC(=O)N(C)CC1CC1	C=CCC(=[OH+])N(C)CC1CC1	9.722
tert-butyl	CN(CC1CC1)C(=O)CC(C)(C)C	CN(CC1CC1)C(=[OH+])CC(C)(C)C	9.760
hydroxymethyl	CN(CC1CC1)C(=O)CCO	CN(CC1CC1)C(=[OH+])CCO	9.796